Enthalpies of isomers, computed (isolated molecules, 298.15 K):

**C12H14N2O3S (±0.012 eV)**

isomer,relative enthalpy (eV)
C=Cc1ccc(S(=O)(=O)N[C@]23CC[C@H]2OC3)nc1,0.000
C=Cc1ccc(S(=O)(=O)N[C@]23CC[C@@H]2OC3)nc1,2.357

**C13H16N2 (±0.03 eV)**

isomer,relative enthalpy (eV)
CN(C)c1ccc2cccc(CN)c2c1,0.000
CN(C)c1cccc2ccc(CN)cc12,0.036
CN(C)c1cc2cccc(C3CC3)c2[nH]1,0.790

**C9H13F3N2O4S (±0.013 eV)**

isomer,relative enthalpy (eV)
CC(=O)N[C@]1(C(F)(F)F)CCS[C@@H]1C(=O)OCNO,0.000
CC(=O)N[C@]1(C(F)(F)F)CCS[C@H]1C(=O)OCNO,0.206

**C6H12FN (±0.008 eV)**

isomer,relative enthalpy (eV)
NC[C@H]1CCC[C@H]1F,0.000
NC[C@H]1CCC[C@@H]1F,0.009

**C8H10OS (±0.009 eV)**

isomer,relative enthalpy (eV)
C#CC/C=C/[C@H](S)OC=C,0.000
C#CC/C=C\[C@H](S)OC=C,0.081

**C9H9NO3 (±0.02 eV)**

isomer,relative enthalpy (eV)
CC(=O)Nc1ccccc1C(=O)O,0.000
NC(=O)CC(=O)c1cccc(O)c1,0.692
CC#C[C@H]1C(=O)NC(=O)[C@@H]1C(C)=O,1.998
C#C[C@H]1C(=O)NC(=O)[C@@H]1CC(C)=O,2.082
C=NOC(=O)COc1ccccc1,3.554
C=CCC(=O)O/N=C\c1ccco1,4.071